Computed bond dissociation enthalpies (gas phase, 298.15 K, machine-learned potential, ±0.5 kcal/mol):

COc1ccc(F)cc1:

bond: radicals formed; bond dissociation enthalpy (kcal/mol)
- C-O: methyl radical, [CH3] + [O]c1ccc(F)cc1; 63.7
- C-H: [CH2]Oc1ccc(F)cc1 + hydrogen atom, [H]; 97.5
- C-O: methoxy radical, C[O] + Fc1cc[c]cc1; 101.5
- C-H: COc1[c]cc(F)cc1 + hydrogen atom, [H]; 112.9
- C-H: COc1c[c]c(F)cc1 + hydrogen atom, [H]; 114.9
- C-F: COc1cc[c]cc1 + fluorine atom, [F]; 126.5

N#CC1CNCOC1:

- C-H: N#C[C]1CNCOC1 + hydrogen atom, [H]; 92.8
- C-H: N#CC1[CH]NCOC1 + hydrogen atom, [H]; 96.4
- C-H: N#CC1CN[CH]OC1 + hydrogen atom, [H]; 96.6
- N-H: N#CC1C[N]COC1 + hydrogen atom, [H]; 99.6
- C-H: N#CC1[CH]OCNC1 + hydrogen atom, [H]; 100.1
- C-C: [C]#N + [CH]1CNCOC1; 120.9

CP(C)CC(N)C#N:

- C-C: [CH2]P(C)C + N#C[CH]N; 69.2
- C-P: C[P]C + [CH2]C(N)C#N; 74.6
- C-P: methyl radical, [CH3] + C[P]CC(N)C#N; 75.4
- C-N: CP(C)C[CH]C#N + amino radical, [NH2]; 76.1
- C-H: CP(C)C[C](N)C#N + hydrogen atom, [H]; 81.0
- C-H: CP(C)[CH]C(N)C#N + hydrogen atom, [H]; 97.2
- C-H: [CH2]P(C)CC(N)C#N + hydrogen atom, [H]; 99.1
- N-H: CP(C)CC([NH])C#N + hydrogen atom, [H]; 103.2
- C-C: CP(C)C[CH]N + [C]#N; 110.9